## Reaction enthalpies from bond strengths, computed (isolated molecules, 298.15 K, bond dissociation enthalpies in kJ/mol, machine-learned potential, ±1.9 kJ/mol)

C#CC(C)CC=O + methane, C → isopropylacetylene, C#CC(C)C + acetaldehyde, CC=O
Broken: C-C in C#CC(C)CC=O 295.8, C-H in methane, C 438.0
Formed: C-C in isopropylacetylene, C#CC(C)C 326.0, C-H in acetaldehyde, CC=O 398.6
ΔH = 733.8 - 724.6 = 9.2 kJ/mol